# Conformers, calculated (gas phase, atoms numbered as in the SMILES, hydrogens last, from a machine-learned potential, ±0.1 kcal/mol)

## OCC[C@@H]1CC[C@@H](c2cccs2)C1

conformer  shape                                                                    energy above the lowest (kcal/mol)
1          H14-O1-C2-C3 -68°; O1-C2-C3-C4 61°; C2-C3-C4-C5 178°; C6-C7-C8-C9 -117°  0.00
2          H14-O1-C2-C3 -60°; O1-C2-C3-C4 -58°; C2-C3-C4-C5 -61°; C6-C7-C8-C9 18°   0.36
3          H14-O1-C2-C3 65°; O1-C2-C3-C4 -64°; C2-C3-C4-C5 -62°; C6-C7-C8-C9 -116°  0.44
4          H14-O1-C2-C3 64°; O1-C2-C3-C4 58°; C2-C3-C4-C5 178°; C6-C7-C8-C9 84°     0.67
5          H14-O1-C2-C3 67°; O1-C2-C3-C4 -63°; C2-C3-C4-C5 -60°; C6-C7-C8-C9 140°   0.70

## OCC[C@@H]1CC[C@H](c2cccs2)C1

conformer  shape                                                                      energy above the lowest (kcal/mol)
1          H14-O1-C2-C3 179°; O1-C2-C3-C4 60°; C2-C3-C4-C5 177°; C6-C7-C8-C9 124°     0.00
2          H14-O1-C2-C3 -178°; O1-C2-C3-C4 -60°; C2-C3-C4-C5 -62°; C6-C7-C8-C9 125°   0.07
3          H14-O1-C2-C3 65°; O1-C2-C3-C4 59°; C2-C3-C4-C5 -178°; C6-C7-C8-C9 -115°    0.31
4          H14-O1-C2-C3 -61°; O1-C2-C3-C4 -178°; C2-C3-C4-C5 -65°; C6-C7-C8-C9 -117°  0.53
5          H14-O1-C2-C3 -64°; O1-C2-C3-C4 -60°; C2-C3-C4-C5 -63°; C6-C7-C8-C9 -44°    0.53

## CCCCc1cccc(SC)c1

conformer  shape                                                                      energy above the lowest (kcal/mol)
1          C1-C2-C3-C4 180°; C2-C3-C4-C5 64°; C3-C4-C5-C6 77°; C8-C9-S10-C11 -124°    0.00
2          C1-C2-C3-C4 -180°; C2-C3-C4-C5 64°; C3-C4-C5-C6 72°; C8-C9-S10-C11 131°    0.04
3          C1-C2-C3-C4 179°; C2-C3-C4-C5 64°; C3-C4-C5-C6 74°; C8-C9-S10-C11 -59°     0.11
4          C1-C2-C3-C4 180°; C2-C3-C4-C5 180°; C3-C4-C5-C6 89°; C8-C9-S10-C11 59°     0.11
5          C1-C2-C3-C4 -180°; C2-C3-C4-C5 -180°; C3-C4-C5-C6 88°; C8-C9-S10-C11 125°  0.12